## Calculated isomers (gas phase, 298.15 K)

### C14H17N3O4S (±0.3 kcal/mol)

isomer	enthalpy above the lowest of these (kcal/mol)
O=S(=O)(c1ncco1)[C@@H]1CC[C@@H](COc2cncnc2)CC1	0.0
O=S(=O)(c1ncco1)[C@@H]1CC[C@H](COc2cncnc2)CC1	1.1

### C4H7NO (±0.16 kcal/mol)

isomer	enthalpy above the lowest of these (kcal/mol)
C/N=C/C=C\O	0.0
C/N=C/C=C/O	7.8
C/N=C\C=C\O	11.1
C/N=C\C=C/O	12.3

### C13H19F3N4O2 (±0.3 kcal/mol)

isomer	enthalpy above the lowest of these (kcal/mol)
O[C@H](n1cnc(OC(F)(F)F)c1)[C@@]12CCCC[C@@H]1NCNC2	0.0
O[C@H](n1cnc(OC(F)(F)F)c1)[C@]12CCCC[C@@H]1NCNC2	1.0
O[C@H](n1cnc(OC(F)(F)F)c1)[C@]12CCCC[C@H]1NCNC2	2.2
O[C@H](n1cnc(OC(F)(F)F)c1)[C@@]12CCCC[C@H]1NCNC2	4.5